## Calculated vibrations (isolated molecules, harmonic)

### O=C(O)n1nnc([N+](=O)[O-])n1, C2HN5O4

Harmonic vibrations (cm^-1): 33, 80, 129, 140, 264, 278, 351, 483, 505, 605, 608, 656, 691, 738, 759, 793, 846, 1017, 1079, 1181, 1207, 1294, 1326, 1336, 1390, 1429, 1528, 1628, 1936, 3694
Zero-point energy: 40.0 kcal/mol
Entropy at 298.15 K (vibrations below 60 cm^-1 counted as 60): 392.0 J/(mol K)
Rotational constants (GHz): 3.199, 0.687, 0.565

### O=C(O)n1nnnc1OC(F)(F)F, C3HF3N4O3

Harmonic vibrations (cm^-1): 34, 63, 94, 110, 148, 184, 309, 322, 363, 442, 453, 561, 576, 624, 625, 699, 720, 728, 736, 765, 828, 937, 998, 1112, 1145, 1197, 1206, 1284, 1292, 1320, 1356, 1404, 1498, 1604, 1913, 3680
Zero-point energy: 44.8 kcal/mol
Entropy at 298.15 K (vibrations below 60 cm^-1 counted as 60): 430.3 J/(mol K)
Rotational constants (GHz): 1.521, 0.566, 0.444

### O=C(O)n1nnnc1OCCCN1CCCCC[C@@H]2CCN[C@H]21, C14H24N6O3

Harmonic vibrations (cm^-1): 33, 47, 65, 74, 84, 104, 121, 139, 156, 182, 187, 201, 208, 231, 251, 266, 290, 302, 319, 347, 348, 373, 399, 417, 441, 455, 481, 493, 540, 553, 583, 615, 658, 696, 710, 731, 743, 774, 778, 788, 820, 836, 850, 877, 889, 912, 922, 937, 955, 963, 975, 994, 997, 1002, 1007, 1033, 1039, 1070, 1078, 1085, 1105, 1113, 1120, 1128, 1143, 1153, 1157, 1165, 1189, 1198, 1209, 1218, 1239, 1260, 1269, 1282, 1286, 1301, 1310, 1316, 1320, 1334, 1343, 1354, 1356, 1362, 1380, 1386, 1387, 1391, 1396, 1402, 1409, 1414, 1422, 1437, 1469, 1472, 1478, 1482, 1489, 1495, 1498, 1505, 1508, 1509, 1517, 1518, 1532, 1620, 1873, 2777, 2954, 2982, 2995, 3017, 3019, 3028, 3029, 3051, 3057, 3061, 3070, 3073, 3075, 3076, 3082, 3091, 3100, 3107, 3112, 3119, 3128, 3144, 3553
Zero-point energy: 253.5 kcal/mol
Entropy at 298.15 K (vibrations below 60 cm^-1 counted as 60): 604.5 J/(mol K)
Rotational constants (GHz): 0.414, 0.236, 0.194

### O=C(OB(O)O)Oc1nc(OC(F)(F)F)ns1, C4H2BF3N2O6S

Harmonic vibrations (cm^-1): 23, 40, 53, 68, 77, 103, 137, 140, 201, 233, 250, 333, 334, 354, 408, 446, 450, 502, 504, 543, 598, 627, 650, 658, 690, 695, 722, 738, 748, 802, 805, 879, 883, 926, 1013, 1054, 1079, 1121, 1238, 1254, 1260, 1294, 1329, 1379, 1410, 1516, 1550, 1593, 1794, 3792, 3897
Zero-point energy: 61.7 kcal/mol
Entropy at 298.15 K (vibrations below 60 cm^-1 counted as 60): 522.6 J/(mol K)
Rotational constants (GHz): 1.838, 0.146, 0.138

### O=C(OB(O)O)Oc1nnsn1, C2H2BN3O5S

Harmonic vibrations (cm^-1): 26, 48, 70, 80, 140, 207, 284, 349, 411, 462, 479, 535, 557, 618, 673, 697, 714, 723, 801, 806, 838, 886, 908, 1011, 1030, 1097, 1102, 1222, 1321, 1372, 1398, 1519, 1522, 1809, 3740, 3887
Zero-point energy: 47.7 kcal/mol
Entropy at 298.15 K (vibrations below 60 cm^-1 counted as 60): 433.8 J/(mol K)
Rotational constants (GHz): 3.255, 0.351, 0.343

### O=C(OB(O)O)c1nnn[nH]1, C2H3BN4O4

Harmonic vibrations (cm^-1): 51, 60, 109, 121, 221, 254, 315, 401, 487, 525, 537, 629, 668, 684, 720, 740, 814, 838, 862, 996, 1024, 1070, 1088, 1092, 1100, 1236, 1282, 1367, 1410, 1468, 1518, 1580, 1757, 3651, 3754, 3887
Zero-point energy: 54.8 kcal/mol
Entropy at 298.15 K (vibrations below 60 cm^-1 counted as 60): 406.2 J/(mol K)
Rotational constants (GHz): 3.271, 0.601, 0.508